# Bond strengths of CC(C)(C)CC=CCC(C)(C)C, computed (isolated molecules, 298.15 K, ±0.5 kcal/mol)

bond: radicals formed, bond dissociation enthalpy (kcal/mol)
C-C: C[C](C)C + [CH2]C=CCC(C)(C)C, 72.3
C-H: CC(C)(C)[CH]C=CCC(C)(C)C + [H], 85.8
C-C: [CH3] + C[C](C)CC=CCC(C)(C)C, 87.5
C-C: [CH2]C(C)(C)C + [CH]=CCC(C)(C)C, 101.8
C-H: [CH2]C(C)(C)CC=CCC(C)(C)C + [H], 102.3
C-H: CC(C)(C)C[C]=CCC(C)(C)C + [H], 107.6